## Geometry and vibrations of N[C@H](OC(F)(F)F)[C@H]1OCCC[C@H]1F, C7H11F4NO2, computed (isolated molecules, Å, at the energy minimum)

Harmonic vibrations (cm^-1): 31, 54, 72, 110, 137, 191, 196, 232, 273, 340, 362, 384, 399, 430, 442, 461, 502, 557, 590, 618, 650, 659, 757, 773, 806, 851, 886, 904, 935, 959, 983, 1040, 1056, 1093, 1114, 1143, 1175, 1190, 1210, 1216, 1247, 1253, 1267, 1311, 1319, 1345, 1358, 1377, 1387, 1402, 1416, 1422, 1431, 1452, 1488, 1506, 1522, 1658, 3042, 3055, 3057, 3072, 3082, 3096, 3120, 3122, 3134, 3544, 3646
Zero-point energy: 122.8 kcal/mol
Entropy at 298.15 K (vibrations below 60 cm^-1 counted as 60): 470.4 J/(mol K)
Rotational constants (GHz): 0.997, 0.519, 0.486

25
N[C@H](OC(F)(F)F)[C@H]1OCCC[C@H]1F
N -0.5997 1.2383 -2.2266
C 0.2856 0.5893 -1.3385
O -0.0062 -0.8494 -1.1698
C 0.6339 -1.6663 -2.0050
F 0.4545 -1.3371 -3.2971
F 1.9552 -1.6845 -1.8072
F 0.1749 -2.8963 -1.8301
C 0.1913 1.2576 0.0307
O -1.1379 1.3526 0.5090
C -1.6660 0.1727 1.1245
C -0.7984 -0.2914 2.2766
C 0.6233 -0.5510 1.7877
C 1.1239 0.7003 1.1062
F 2.3689 0.4762 0.5274
H -1.5363 1.2754 -1.8508
H -0.5997 0.8290 -3.1470
H 1.3095 0.6613 -1.6983
H 0.4881 2.2882 -0.1651
H -2.6544 0.4655 1.4710
H -1.7733 -0.6221 0.3849
H -1.2255 -1.1956 2.7106
H -0.7953 0.4770 3.0527
H 0.6364 -1.3820 1.0860
H 1.2887 -0.7929 2.6154
H 1.2587 1.4852 1.8529